Computed forces (±9 kJ/mol/nm), one bond to hydrogen stretched or pressed. Atoms in the order of the SMILES, hydrogens last

molecule,bond,relaxed length (nm),length (nm),"force on H, away from its neighbour (kJ/mol/nm)",energy above the relaxed shape (kJ/mol)
CN(C)[C@@H]1C(=O)NC(=O)[C@H]1c1ccccc1,C14–H28,0.1081,0.1189,-2695,16.1